## Computed electron affinities of radicals (gas phase, 298.15 K, from a machine-learned potential, ±2 kJ/mol)

radical: anion, electron affinity (kJ/mol)
C[C](C#N)CCO: C[C-](C#N)CCO, 128.5
[O]c1ccc(C2CC2)o1: [O-]c1ccc(C2CC2)o1, 152.6
CN(C)C(=O)[CH]CC=O: CN(C)C(=O)[CH-]CC=O, 188.8
Cc1coc(C[O])n1: Cc1coc(C[O-])n1, 213.2
CN(C)C(=O)C[CH]C=O: CN(C)C(=O)C[CH-]C=O, 217.2
CC(C#N)CC[O]: CC(C#N)CC[O-], 231.6